Conformers, computed (isolated molecules, atoms numbered as in the SMILES, hydrogens last, machine-learned potential, ±0.1 kcal/mol)

COC[C@H]1C=CCC[C@H]1c1ccc(C#N)cc1:

conformer,shape,ΔE (kcal/mol)
1,C1-O2-C3-C4 -177°; O2-C3-C4-C5 -67°; C8-C9-C10-C11 -150°,0.00
2,C1-O2-C3-C4 174°; O2-C3-C4-C5 177°; C8-C9-C10-C11 -106°,0.18
3,C1-O2-C3-C4 -180°; O2-C3-C4-C5 57°; C8-C9-C10-C11 22°,0.88
4,C1-O2-C3-C4 -177°; O2-C3-C4-C5 67°; C8-C9-C10-C11 81°,0.92

COC(=O)c1cccc(NCOC(C)=O)c1:

conformer,shape,ΔE (kcal/mol)
1,C1-O2-C3-O4 0°; O2-C3-C5-C6 -1°; C8-C9-N10-C11 170°; C9-N10-C11-O12 -64°; N10-C11-O12-C13 -69°,0.00
2,C1-O2-C3-O4 0°; O2-C3-C5-C6 2°; C8-C9-N10-C11 172°; C9-N10-C11-O12 -66°; N10-C11-O12-C13 176°,2.34
3,C1-O2-C3-O4 -1°; O2-C3-C5-C6 -1°; C8-C9-N10-C11 -15°; C9-N10-C11-O12 -66°; N10-C11-O12-C13 174°,2.40
4,C1-O2-C3-O4 -1°; O2-C3-C5-C6 0°; C8-C9-N10-C11 170°; C9-N10-C11-O12 -67°; N10-C11-O12-C13 174°,2.43
5,C1-O2-C3-O4 1°; O2-C3-C5-C6 -180°; C8-C9-N10-C11 170°; C9-N10-C11-O12 -66°; N10-C11-O12-C13 172°,2.46

C#CCCC(=O)C[C@H](O)CO:

conformer,shape,ΔE (kcal/mol)
1,C2-C3-C4-C5 179°; C3-C4-C5-O6 4°; C4-C5-C7-C8 -170°; C5-C7-C8-O9 -59°; C7-C8-O9-H20 59°; hydrogen bond O9-H···O6 2.02 Å,0.00
2,C2-C3-C4-C5 -73°; C3-C4-C5-O6 -11°; C4-C5-C7-C8 124°; C5-C7-C8-O9 53°; C7-C8-O9-H20 -22°; hydrogen bond O9-H···O6 1.89 Å,1.56
3,C2-C3-C4-C5 61°; C3-C4-C5-O6 -110°; C4-C5-C7-C8 -115°; C5-C7-C8-O9 64°; C7-C8-O9-H20 -95°; hydrogen bond O9-H···O11 2.14 Å; hydrogen bond O11-H···O6 1.94 Å,2.46
4,C2-C3-C4-C5 -180°; C3-C4-C5-O6 -6°; C4-C5-C7-C8 155°; C5-C7-C8-O9 61°; C7-C8-O9-H20 -52°; hydrogen bond O9-H···O6 2.01 Å,2.80
5,C2-C3-C4-C5 -179°; C3-C4-C5-O6 4°; C4-C5-C7-C8 -170°; C5-C7-C8-O9 -171°; C7-C8-O9-H20 165°,3.16

C=C[C@H](C[C@@H](C=C)P(C)C)c1ccc(C)cc1:

conformer,shape,ΔE (kcal/mol)
1,C1-C2-C3-C4 2°; C2-C3-C4-C5 179°; C3-C4-C5-C6 172°; C4-C5-C6-C7 -132°; C4-C5-P8-C9 175°,0.00
2,C1-C2-C3-C4 -115°; C2-C3-C4-C5 65°; C3-C4-C5-C6 63°; C4-C5-C6-C7 -134°; C4-C5-P8-C9 178°,0.08
3,C1-C2-C3-C4 8°; C2-C3-C4-C5 73°; C3-C4-C5-C6 72°; C4-C5-C6-C7 21°; C4-C5-P8-C9 -170°,1.18
4,C1-C2-C3-C4 -113°; C2-C3-C4-C5 68°; C3-C4-C5-C6 71°; C4-C5-C6-C7 15°; C4-C5-P8-C9 -45°,1.51
5,C1-C2-C3-C4 -115°; C2-C3-C4-C5 167°; C3-C4-C5-C6 70°; C4-C5-C6-C7 -133°; C4-C5-P8-C9 68°,1.88

O=C(Nc1ccccc1Sc1nnco1)c1cccc(B(O)O)c1:

conformer,shape,ΔE (kcal/mol)
1,O1-C2-N3-C4 0°; C2-N3-C4-C5 1°; C8-C9-S10-C11 -109°; C9-S10-C11-N12 -126°; O1-C2-C16-C17 158°,0.00
2,O1-C2-N3-C4 0°; C2-N3-C4-C5 0°; C8-C9-S10-C11 109°; C9-S10-C11-N12 123°; O1-C2-C16-C17 -156°,0.22
3,O1-C2-N3-C4 -2°; C2-N3-C4-C5 14°; C8-C9-S10-C11 -118°; C9-S10-C11-N12 -137°; O1-C2-C16-C17 11°,0.60
4,O1-C2-N3-C4 -1°; C2-N3-C4-C5 -26°; C8-C9-S10-C11 -105°; C9-S10-C11-N12 -84°; O1-C2-C16-C17 -19°,0.64
5,O1-C2-N3-C4 150°; C2-N3-C4-C5 -22°; C8-C9-S10-C11 120°; C9-S10-C11-N12 151°; O1-C2-C16-C17 -33°,4.06

CP(C)c1cc(-c2ccc(N)cc2)on1:

conformer,shape,ΔE (kcal/mol)
1,C1-P2-C4-C5 66°; C5-C6-C7-C8 0°; C9-C10-N11-H25 26°,0.00
2,C1-P2-C4-C5 -175°; C5-C6-C7-C8 173°; C9-C10-N11-H25 25°,0.01
3,C1-P2-C4-C5 -131°; C5-C6-C7-C8 2°; C9-C10-N11-H25 26°,0.65
4,C1-P2-C4-C5 -49°; C5-C6-C7-C8 3°; C9-C10-N11-H25 158°,1.14